**Reaction enthalpies from bond strengths (calculated, isolated molecules, 298.15 K, bond dissociation enthalpies in kJ/mol, machine-learned potential, ±2 kJ/mol)**

C=COC(C)C=CF + Cl → CCl + C=COCC=CF
Broken: C-C in C=COC(C)C=CF 316.3, Cl-H in Cl 431.1
Formed: C-Cl in CCl 349.7, C-H in C=COCC=CF 349.9
ΔH = 747.4 - 699.6 = 47.8 kJ/mol